Computed acidities of CCCNC(=O)CS(C)=O (gas phase, 298.15 K, ±2 kJ/mol):

ion formed: atom | deprotonation enthalpy (kJ/mol)
- CCC[N-]C(=O)CS(C)=O: N | 1463
- CCCNC(=O)[CH-]S(C)=O: C | 1480
- [CH2-]S(=O)CC(=O)NCCC: C | 1524